## Tautomers, computed (gas phase, 298.15 K, ±0.3 to 0.7 kcal/mol)

tautomer A,tautomer B,ΔH (A to B) (kcal/mol),ΔG (A to B) (kcal/mol)
COP(=O)(OC)OCN=C(C)O,COP(=O)(OC)OCNC(C)=O,-10.7,-11.9
C=C(O)NCOP(=O)(OC)OC,COP(=O)(OC)OCNC(C)=O,-24.3,-25.5
COC(O)=CS(C)=O,COC(=O)CS(C)=O,-15.2,-15.7
CSC=C(O)c1cccc(C#N)c1,CSCC(=O)c1cccc(C#N)c1,-5.7,-5.6
C=C(O)c1cccc(S(=O)(=O)NCC2CC2)c1,CC(=O)c1cccc(S(=O)(=O)NCC2CC2)c1,-12.7,-13.0
CN(C)NC(O)=NOC(F)(F)F,CN(C)NC(=O)NOC(F)(F)F,-7.9,-8.0
CN(C)N=C(O)NOC(F)(F)F,CN(C)NC(=O)NOC(F)(F)F,-10.0,-10.0
C=CC(O)=CCO,C=CC(=O)CCO,-8.1,-8.4